# Computed geometry (gas phase, Å, at the energy minimum)

## C=CC/C=C/N(C)CCOC, C9H17NO

28
C9H17NO
C -0.1725 1.2228 0.1614
H 0.1805 -3.1326 1.1372
H 2.0076 1.9241 -1.0054
H -0.9453 -1.3550 3.3491
H 0.6469 1.5019 0.8132
H 0.7717 -3.0145 2.8095
C -1.2212 0.4357 2.1920
H -2.1696 0.5974 2.7086
H 1.9785 1.3539 -4.4593
N -1.3460 0.9421 0.8414
C -0.8584 -1.0331 2.3028
C 1.9342 0.4620 -2.5529
C 0.0122 1.2161 -1.1669
H -2.2021 -0.5462 -0.4091
C 0.8282 -2.5656 1.8128
H 2.6210 -0.3765 -4.3631
H -1.5491 -1.6455 1.7089
H 1.8519 -2.6173 1.4542
H -0.4587 1.0208 2.7074
C -2.4409 0.4145 0.0649
H -3.3062 0.2823 0.7119
H 2.1476 -0.4311 -1.9748
C 1.3217 1.6023 -1.7934
H -2.7035 1.1194 -0.7227
C 2.1918 0.4780 -3.8599
H 1.1958 2.4482 -2.4743
H -0.7770 0.9029 -1.8381
O 0.4608 -1.2069 1.8449

Rotational constants (GHz): 1.412, 0.558, 0.445

## C=CC/C=C\N(C)CCOC, C9H17NO

28
C9H17NO
C 0.3151 -0.2681 2.5132
C 2.0202 -2.1243 2.6276
H 0.4733 -0.3870 -2.7511
C -0.5379 -1.1075 1.6064
H 2.9231 -2.5425 3.0481
H 1.5055 -2.6909 1.8630
H 0.6090 0.6670 2.0359
H 2.0954 -0.4032 3.8064
H -0.2914 0.0301 3.3726
H 1.0010 1.2238 -0.1122
H -0.8233 -1.4855 -2.2786
H -2.1050 0.4724 -1.3745
H -1.0068 3.8041 -1.9934
H -2.3000 2.8361 -1.2499
C -1.3401 0.5722 -2.1556
C -0.5421 -1.2233 0.2646
C -0.3253 -0.5466 -2.0256
C 1.3479 0.2248 -0.3843
O -0.6782 1.8107 -2.0299
C -1.5844 2.8879 -2.0761
N 0.2697 -0.6839 -0.7130
H 1.9884 0.3248 -1.2591
H 1.9371 -0.1959 0.4277
H -1.2415 -1.7599 2.1077
C 1.5536 -0.9462 3.0386
H -1.8404 0.5084 -3.1312
H -2.1394 2.8964 -3.0194
H -1.2835 -1.8939 -0.1577

Rotational constants (GHz): 2.167, 0.495, 0.474

## C[C@@]1(OC(F)(F)F)CCC[C@H]2[C@H](C[C@@H]2C(=O)Nc2cnn[nH]2)NC1, C14H20F3N5O2

44
C14H20F3N5O2
N 0.0656 -5.5000 -1.7187
N -0.2490 -3.5687 -0.3087
H -2.5507 2.4872 0.6589
H 0.9215 -0.5987 -2.2673
H 0.2930 -1.2974 0.6254
N -0.4541 -6.7285 -1.8998
C 0.7347 -2.7963 -0.8643
H 2.7328 -0.8684 0.8557
H 0.8284 -5.1359 -2.2673
H 2.9599 -1.3182 -0.8590
H -1.8083 2.7537 -0.9056
C 0.8672 -1.4174 -0.2921
H -2.5826 0.3821 -0.2074
N 1.3477 1.3187 0.4760
C -0.5675 -4.8548 -0.7222
C -0.5027 2.9718 0.7573
H 0.7142 2.6997 -0.9605
C -1.5175 -5.7435 -0.2821
H -1.1232 0.3033 0.7501
H -1.6921 4.7305 1.1665
H 0.0533 5.0112 1.2597
H -2.2460 -5.6421 0.5008
H -1.4079 -0.4898 -1.8870
H -0.7202 4.8050 -0.3094
F -0.4078 4.1321 3.5612
C 0.5895 -0.2547 -1.2848
C -0.8198 0.3014 -1.4144
H -0.7822 -3.1898 0.4531
F 0.1201 2.1299 4.1290
C -0.7296 4.4737 0.7289
C 0.8547 2.6385 0.1218
H 2.0903 1.3962 1.1551
O -0.5751 2.4409 2.1165
H -0.8088 1.1198 -2.1410
C 2.2928 -0.8486 -0.1395
H 2.4224 1.0510 -1.3457
H 1.5743 3.4158 0.3848
C 1.7755 0.5098 -0.6453
F 1.3960 3.2520 2.8011
C -1.5595 0.7539 -0.1406
C 0.1151 2.9818 3.1135
O 1.4289 -3.2011 -1.7844
N -1.4103 -6.8742 -1.0315
C -1.6633 2.2681 0.0631

Rotational constants (GHz): 0.542, 0.094, 0.091

## C#CC/N=C/C=C/c1ccc(N)cc1, C12H12N2

26
C12H12N2
C -0.9284 -1.7548 1.5472
C -0.3224 2.5384 -0.7158
H 3.0853 1.6846 -2.2816
C -1.9422 -4.8891 2.0616
H 0.8420 -1.3331 0.3893
C -1.4866 -3.6691 2.7301
H 1.9330 5.0552 -2.7787
H -0.9623 -3.9478 3.6453
C 2.1282 1.9284 -1.8386
C -0.0992 -0.9089 0.7131
C 1.4779 0.9982 -1.0494
H -1.4507 0.6774 0.7367
H -2.6634 -6.7687 1.0223
H 3.1842 3.9779 -3.0055
H -0.1356 4.4428 -1.6831
H -1.8905 -1.3378 1.8708
N -0.5594 -2.9282 1.8865
C -0.4903 0.3303 0.3654
H -1.2825 2.7839 -0.2799
H -2.3594 -3.0682 3.0137
C 0.2346 1.2806 -0.4689
C 0.3229 3.4789 -1.5043
C -2.3299 -5.8878 1.5110
C 1.5602 3.1855 -2.0782
N 2.1884 4.0937 -2.9247
H 1.9460 0.0376 -0.8842

Rotational constants (GHz): 3.036, 0.190, 0.184

## C#CC/N=C/C=C\c1ccc(N)cc1, C12H12N2

26
C12H12N2
N 2.2238 0.6349 2.2830
C 0.1214 1.5800 1.7222
C -1.9885 -0.5358 -2.5759
H -0.6183 -0.9973 0.4893
C 3.3551 -0.1840 1.8682
H 3.2451 -0.5536 0.8416
H -2.9962 -0.8336 -4.3126
C 1.2734 0.7396 1.4365
C -1.3118 0.9009 -0.2410
H -2.1924 2.5776 -1.2514
C -0.9792 1.6839 0.9540
H 3.8079 -3.0911 4.1597
C -2.2769 0.8270 -2.4687
H 0.2116 2.1963 2.6068
H -2.7561 1.3382 -3.2935
C -1.3806 -1.1767 -1.4947
C 3.6800 -2.2645 3.5066
N -2.2590 -1.2288 -3.7539
H -1.7076 2.4370 1.2337
C 3.5359 -1.3206 2.7724
H -2.3728 -2.2217 -3.6391
C -1.0517 -0.4690 -0.3485
H 1.3148 0.2376 0.4657
C -1.9544 1.5238 -1.3160
H -1.1746 -2.2379 -1.5496
H 4.2509 0.4375 1.9052

Rotational constants (GHz): 1.324, 0.286, 0.247

## CC(C)(C)N1C[C@@H](CNc2cc(Cl)c(O)cn2)C[C@H]2NCC[C@@H]21, C17H27ClN4O

50
C17H27ClN4O
C -0.0867 -1.0479 2.5404
N -1.1080 1.9204 -2.5327
H 2.9095 -1.9820 2.1911
C -3.4130 1.2817 -2.2500
C -2.2439 1.8802 -1.7510
H 1.3275 -3.2683 1.7450
H 0.9759 0.1815 -2.2841
H 4.2858 0.9763 0.6708
H -2.0349 -0.7768 0.7180
H 3.0118 -0.7673 -1.2680
H 2.0363 0.1724 1.4317
C -0.0880 -1.7001 1.1539
C 0.3594 -3.1586 1.2694
H -0.8368 0.0194 -0.6813
O -5.5694 1.9120 0.6578
H 0.0877 2.8728 -1.1537
H -0.7998 -1.5584 3.1882
N -2.1986 2.4458 -0.5454
H -3.4420 0.8271 -3.2296
H -6.3161 1.4843 0.2259
H 4.9114 -0.7351 1.9130
Cl -6.0098 0.5658 -1.9944
H 5.1556 -1.7402 0.4942
C -4.5356 1.2883 -1.4511
C 3.0758 -1.6885 1.1569
C 0.2075 2.1589 -1.9663
C 4.4692 -1.0376 0.9651
H 0.8930 -1.1073 3.0136
H -2.0947 -2.4503 1.2445
H 0.8215 2.6314 -2.7349
H 0.4034 -3.6129 0.2802
C -1.5314 -1.7395 0.6412
C 2.3484 1.2429 -1.0374
H 0.0406 0.9998 0.4854
C 0.1565 0.2539 -0.3187
C -3.3027 2.4384 0.2059
C -4.5053 1.8738 -0.1852
H -1.1281 1.3050 -3.3274
N 0.7826 -0.9811 0.1734
H -3.2378 2.9043 1.1807
H -0.3798 0.0012 2.4845
C 0.9249 0.9065 -1.4632
C 2.9584 -0.0127 -0.4747
H -1.5628 -2.0743 -0.3964
N 4.2910 0.1438 0.0933
H 2.3247 2.0187 -0.2626
C 2.1136 -0.6125 0.6553
H -0.3637 -3.7083 1.8729
H 2.9341 1.6275 -1.8744
H 2.9828 -2.5744 0.5298

Rotational constants (GHz): 0.451, 0.123, 0.108